**Computed conformers of C[S@@](=O)/C(=C/c1ccc([N+](=O)[O-])cc1)C1CC1 (gas phase, atoms numbered as in the SMILES, hydrogens last, ±0.4 kJ/mol)**

{"conformer": "1", "shape": "C1-S2-C4-C5 -117°; C4-C5-C6-C7 154°; C8-C9-N10-O11 180°; S2-C4-C15-C16 122°", "relative_energy_kj_per_mol": 0.0}
{"conformer": "2", "shape": "C1-S2-C4-C5 -113°; C4-C5-C6-C7 42°; C8-C9-N10-O11 -179°; S2-C4-C15-C16 -84°", "relative_energy_kj_per_mol": 7.4}
{"conformer": "3", "shape": "C1-S2-C4-C5 108°; C4-C5-C6-C7 -36°; C8-C9-N10-O11 0°; S2-C4-C15-C16 1°", "relative_energy_kj_per_mol": 10.2}
{"conformer": "4", "shape": "C1-S2-C4-C5 129°; C4-C5-C6-C7 30°; C8-C9-N10-O11 -1°; S2-C4-C15-C16 -127°", "relative_energy_kj_per_mol": 10.6}